Calculated positions (pm), relaxed molecules. Atoms in no particular order

C1: at (103.2, 156.6, 316.9)
C2: at (-28.2, -63.0, -25.6)
C3: at (-67.5, 140.4, -173.3)
H4: at (-68.4, 199.1, -81.3)
H5: at (225.2, 165.8, -363.3)
H6: at (-165.7, -350.0, 113.5)
H7: at (-253.5, -206.8, 41.9)
C8: at (156.8, 186.2, 192.4)
C9: at (-36.6, -210.2, -4.1)
C10: at (150.2, 122.1, -299.0)
H11: at (30.1, 292.9, -298.7)
C12: at (42.2, 191.2, -262.9)
H13: at (50.6, -252.7, 44.0)
C14: at (16.8, 14.6, 92.8)
H15: at (-85.4, -71.6, -225.3)
C16: at (-110.2, -301.8, -97.0)
Cl17: at (156.8, 244.7, 456.1)
H18: at (-163.1, 160.5, -222.6)
H19: at (231.8, 263.3, 183.0)
C20: at (8.2, 56.4, 331.8)
C21: at (-60.0, -6.0, -142.9)
H22: at (156.6, 136.5, -15.5)
H23: at (-107.4, -92.5, 231.4)
C24: at (-33.7, -14.3, 219.9)
H25: at (-67.6, -399.5, -113.8)
H26: at (-31.9, 34.4, 429.7)
C27: at (-167.8, -272.5, 38.4)
H28: at (165.9, 20.6, -265.2)
C29: at (113.4, 114.9, 81.3)
H30: at (-160.5, -259.4, -182.5)

Bonds of each atom but hydrogen, with their lengths:
C1: C8 138.7, Cl17 173.2, C20 138.9
C2: C9 149.0, C14 148.5, C21 134.2
C3: H4 109.1, C12 150.5, H18 109.4, C21 149.7
C8: C1 138.7, H19 108.0, C29 139.0
C9: C2 149.0, H13 108.3, C16 149.8, C27 151.3
C10: H5 108.0, C12 133.2, H28 108.1
C12: C3 150.5, C10 133.2, H11 108.5
C14: C2 148.5, C24 139.8, C29 139.7
C16: C9 149.8, H25 107.9, C27 150.0, H30 107.9
Cl17: C1 173.2
C20: C1 138.9, C24 138.8, H26 108.1
C21: C2 134.2, C3 149.7, H15 108.3
C24: C14 139.8, C20 138.8, H23 108.1
C27: H6 107.9, H7 108.0, C9 151.3, C16 150.0
C29: C8 139.0, C14 139.7, H22 108.2

Double bonds: C2=C21, C10=C12
Aromatic bonds: C1:C8, C1:C20, C8:C29, C14:C24, C14:C29, C20:C24

SMILES: C=CC/C=C(\c1ccc(Cl)cc1)C1CC1

Atoms in the order of the SMILES: C10, C12, C3, C21, C2, C14, C24, C20, C1, Cl17, C8, C29, C9, C27, C16

H1: at (209.9, -61.7, -200.5)
H2: at (-334.0, -29.1, 146.7)
C3: at (157.5, -33.8, 128.0)
C4: at (-228.6, 83.8, 3.4)
N5: at (122.2, -59.5, -10.8)
H6: at (-223.3, 176.2, -52.9)
H7: at (281.6, 57.5, -90.3)
C8: at (-326.9, 63.4, 91.0)
H9: at (195.9, 68.1, 143.1)
N10: at (-68.6, -16.8, -162.2)
H11: at (39.8, 133.9, -55.4)
H12: at (-131.4, -109.9, 26.3)
C13: at (-122.2, -14.2, -23.6)
H14: at (69.7, -47.3, 191.0)
H15: at (314.7, -115.6, -68.7)
H16: at (234.4, -104.3, 159.3)
H17: at (-43.4, -112.8, -183.5)
C18: at (16.7, 27.2, -52.8)
H19: at (-402.7, 138.2, 108.8)
C20: at (238.4, -43.5, -97.1)

Bonds of each atom but hydrogen, with their lengths:
C3: N5 145.5, H9 109.9, H14 108.9, H16 108.9
C4: H6 108.3, C8 133.2, C13 147.2
N5: C3 145.5, C18 142.9, C20 145.6
C8: H2 108.2, C4 133.2, H19 108.0
N10: C13 148.6, H17 101.5, C18 145.5
C13: C4 147.2, N10 148.6, H12 108.3, C18 147.9
C18: N5 142.9, N10 145.5, H11 109.2, C13 147.9
C20: H1 108.8, N5 145.6, H7 110.1, H15 108.8

Double bond: C4=C8

SMILES: C=C[C@H]1N[C@@H]1N(C)C

Atoms in the order of the SMILES: C8, C4, C13, N10, C18, N5, C20, C3

H1: at (-201.5, 38.5, -79.5)
C2: at (216.7, -108.8, -119.6)
O3: at (53.6, 151.2, 84.6)
C4: at (-16.4, 72.3, 179.6)
H5: at (313.8, 173.7, -277.9)
C6: at (-269.4, -190.3, 104.4)
H7: at (-362.1, -147.4, 143.1)
H8: at (227.1, -216.3, -124.5)
C9: at (279.7, -28.7, -213.5)
C10: at (139.3, -53.2, -17.6)
C11: at (-134.3, -0.4, 119.6)
H12: at (176.8, 273.8, -97.1)
C13: at (188.7, 166.6, -104.9)
C14: at (125.8, 85.1, -10.8)
C15: at (-219.1, 75.8, 21.6)
H16: at (90.6, -117.9, 53.8)
N17: at (-153.5, -120.3, 157.6)
H18: at (339.3, -72.9, -292.0)
H19: at (-194.1, 181.6, 22.7)
H20: at (-324.9, 63.1, 43.5)
C21: at (265.1, 109.8, -205.5)
H22: at (49.1, 0.7, 229.0)
H23: at (-273.2, -185.9, -4.8)
H24: at (-264.9, -294.4, 134.8)
H25: at (-52.1, 144.1, 253.4)

Bonds of each atom but hydrogen, with their lengths:
C2: H8 108.1, C9 138.6, C10 139.6
O3: C4 142.0, C14 136.7
C4: O3 142.0, C11 150.9, H22 108.9, H25 109.0
C6: H7 109.2, N17 145.5, H23 109.4, H24 108.5
C9: C2 138.6, H18 108.0, C21 139.5
C10: C2 139.6, C14 139.1, H16 108.0
C11: C4 150.9, C15 150.3, N17 127.2
C13: H12 108.1, C14 139.5, C21 138.5
C14: O3 136.7, C10 139.1, C13 139.5
C15: H1 109.2, C11 150.3, H19 108.7, H20 108.8
N17: C6 145.5, C11 127.2
C21: H5 108.2, C9 139.5, C13 138.5

Double bond: C11=N17
Aromatic bonds: C2:C9, C2:C10, C9:C21, C10:C14, C13:C14, C13:C21

SMILES: C/N=C(\C)COc1ccccc1

Atoms in the order of the SMILES: C6, N17, C11, C15, C4, O3, C14, C13, C21, C9, C2, C10

H1: at (47.6, -87.9, 278.4)
C2: at (208.3, 2.7, -44.8)
H3: at (-20.2, -150.5, -241.3)
H4: at (-87.5, 111.5, 308.2)
O5: at (-199.1, 85.9, -173.6)
H6: at (242.8, 101.6, -17.6)
C7: at (60.5, -139.0, -170.2)
O8: at (-82.3, 199.9, -18.4)
F9: at (275.2, -342.2, 36.4)
C10: at (-224.8, 78.6, 138.4)
C11: at (117.3, -251.5, -111.8)
H12: at (346.6, -99.5, 86.4)
C13: at (-200.9, 208.1, 62.7)
H14: at (-53.8, -136.7, 131.8)
C15: at (105.6, -11.0, -137.7)
C16: at (-95.0, 130.6, -132.4)
C17: at (266.7, -108.7, 14.4)
C18: at (-110.2, 42.3, 227.7)
H19: at (-285.9, 232.0, -0.9)
H20: at (-315.7, 92.4, 197.6)
H21: at (-244.1, -1.6, 67.1)
C22: at (-35.0, -66.4, 212.0)
C23: at (219.6, -233.9, -20.4)
H24: at (-181.4, 290.6, 130.8)
H25: at (83.9, -351.3, -136.3)
C26: at (39.1, 110.1, -198.4)
H27: at (101.0, 198.4, -183.5)
H28: at (21.7, 95.3, -304.7)

Bonds of each atom but hydrogen, with their lengths:
C2: H6 108.2, C15 139.2, C17 139.0
O5: C16 120.6
C7: H3 108.2, C11 138.9, C15 139.6
O8: C13 143.9, C16 134.0
F9: C23 134.3
C10: C13 151.9, C18 149.8, H20 109.4, H21 109.0
C11: C7 138.9, C23 138.3, H25 108.1
C13: O8 143.9, C10 151.9, H19 108.8, H24 108.7
C15: C2 139.2, C7 139.6, C26 150.9
C16: O5 120.6, O8 134.0, C26 150.9
C17: C2 139.0, H12 107.9, C23 138.2
C18: H4 108.6, C10 149.8, C22 133.1
C22: H1 108.1, H14 108.3, C18 133.1
C23: F9 134.3, C11 138.3, C17 138.2
C26: C15 150.9, C16 150.9, H27 108.9, H28 108.7

Double bonds: O5=C16, C18=C22
Aromatic bonds: C2:C15, C2:C17, C7:C11, C7:C15, C11:C23, C17:C23

SMILES: C=CCCOC(=O)Cc1ccc(F)cc1

Atoms in the order of the SMILES: C22, C18, C10, C13, O8, C16, O5, C26, C15, C7, C11, C23, F9, C17, C2

H1: at (58.6, -149.6, 86.2)
H2: at (254.9, 0.6, 78.9)
H3: at (-76.0, 89.4, 220.9)
H4: at (168.2, -156.9, -127.1)
H5: at (-252.7, 54.5, -352.7)
H6: at (175.4, -61.8, 307.6)
C7: at (-198.4, 35.5, -261.0)
H8: at (-229.8, 34.4, 74.2)
C9: at (-259.9, 50.2, -137.9)
C10: at (-52.1, -14.2, -35.5)
H11: at (156.9, -93.2, -292.5)
N12: at (-71.1, -2.6, -275.4)
C13: at (127.4, 26.1, 264.7)
H14: at (-363.4, 80.4, -131.3)
H15: at (146.4, 111.9, 328.7)
C16: at (-18.8, -3.3, 225.6)
H17: at (211.8, 10.1, -160.0)
C18: at (-184.9, 24.6, -23.7)
C19: at (0.6, -27.2, -165.4)
C20: at (142.8, -69.7, -187.4)
C21: at (159.7, 39.4, 114.5)
H22: at (147.3, 142.0, 80.0)
C23: at (31.7, -43.5, 85.3)
H24: at (-74.6, -76.9, 283.2)

Bonds of each atom but hydrogen, with their lengths:
C7: H5 108.3, C9 138.4, N12 133.7
C9: C7 138.4, H14 108.0, C18 139.0
C10: C18 138.9, C19 140.8, C23 149.9
N12: C7 133.7, C19 133.6
C13: H6 109.0, H15 108.7, C16 154.2, C21 154.2
C16: H3 109.0, C13 154.2, C23 154.4, H24 108.9
C18: H8 108.2, C9 139.0, C10 138.9
C19: C10 140.8, N12 133.6, C20 150.0
C20: H4 109.0, H11 108.6, H17 109.0, C19 150.0
C21: H2 108.8, C13 154.2, H22 109.0, C23 155.3
C23: H1 109.5, C10 149.9, C16 154.4, C21 155.3

Aromatic bonds: C7:C9, C7:N12, C9:C18, C10:C18, C10:C19, N12:C19

SMILES: Cc1ncccc1C1CCC1

Atoms in the order of the SMILES: C20, C19, N12, C7, C9, C18, C10, C23, C16, C13, C21

H1: at (-27.3, -107.2, 533.9)
H2: at (35.3, 140.4, -442.4)
N3: at (200.4, -66.8, -454.3)
O4: at (271.5, -165.5, -441.9)
H5: at (-322.3, -137.8, 25.5)
C6: at (94.8, 44.0, 442.4)
C7: at (-9.8, -48.0, 445.2)
C8: at (104.9, -37.7, -347.1)
C9: at (-173.9, 48.2, -36.9)
H10: at (-1.7, -162.7, -53.2)
C11: at (117.4, 120.5, 328.5)
C12: at (96.7, -124.3, -239.0)
C13: at (-153.2, -2.8, 103.1)
C14: at (-91.5, -63.7, 334.4)
C15: at (35.4, 105.4, 217.3)
H16: at (-126.9, 190.4, -260.1)
C17: at (-69.4, 13.1, 219.5)
H18: at (51.9, 164.1, 128.0)
C19: at (-247.0, -62.1, 35.7)
H20: at (-224.6, 143.6, -50.4)
C21: at (-64.3, 102.3, -254.4)
H22: at (-172.9, -134.9, 335.7)
H23: at (160.5, -211.1, -235.4)
O24: at (203.2, 9.3, -550.1)
H25: at (198.7, 191.6, 326.2)
C26: at (-75.8, 17.1, -144.4)
C27: at (5.8, -96.2, -138.1)
C28: at (25.8, 75.6, -356.7)
H29: at (158.6, 55.7, 528.9)

Bonds of each atom but hydrogen, with their lengths:
N3: O4 122.3, C8 146.5, O24 122.4
O4: N3 122.3
C6: C7 139.3, C11 139.1, H29 108.1
C7: H1 108.1, C6 139.3, C14 138.6
C8: N3 146.5, C12 138.8, C28 138.5
C9: C13 150.4, C19 150.9, H20 108.9, C26 148.8
C11: C6 139.1, C15 139.0, H25 108.0
C12: C8 138.8, H23 107.8, C27 138.7
C13: C9 150.4, C17 144.3, C19 129.8
C14: C7 138.6, C17 140.0, H22 108.2
C15: C11 139.0, C17 139.7, H18 108.1
C17: C13 144.3, C14 140.0, C15 139.7
C19: H5 107.3, C9 150.9, C13 129.8
C21: H16 108.2, C26 139.6, C28 138.9
O24: N3 122.4
C26: C9 148.8, C21 139.6, C27 139.8
C27: H10 108.1, C12 138.7, C26 139.8
C28: H2 107.9, C8 138.5, C21 138.9

Double bonds: N3=O24, C13=C19
Aromatic bonds: C6:C7, C6:C11, C7:C14, C8:C12, C8:C28, C11:C15, C12:C27, C14:C17, C15:C17, C21:C26, C21:C28, C26:C27

SMILES: O=[N+]([O-])c1ccc([C@H]2C=C2c2ccccc2)cc1

Atoms in the order of the SMILES: O24, N3, O4, C8, C28, C21, C26, C9, C19, C13, C17, C14, C7, C6, C11, C15, C27, C12